Bonds broken and formed (computed, isolated molecules, 298.15 K, bond dissociation enthalpies in kcal/mol, machine-learned potential, ±0.5 kcal/mol):

CCC1CC(C2CC2)CO1 + chloromethane, CCl -> CCC1CC(C)CO1 + chlorocyclopropane, ClC1CC1; broken C-C in CCC1CC(C2CC2)CO1 96.5, C-Cl in chloromethane, CCl 83.6; formed C-C in CCC1CC(C)CO1 87.6, C-Cl in chlorocyclopropane, ClC1CC1 91.7; ΔH 180.1 - 179.3 = 0.8 kcal/mol